**Calculated tautomeric equilibria (gas phase, 298.15 K, machine-learned potential, ±2 kJ/mol)**

tautomer A: tautomer B | ΔH (A to B) (kJ/mol) | ΔG (A to B) (kJ/mol)
OC(O)=C1CCCCC1=C(O)O: O=C(O)C1CCCCC1C(=O)O | -190 | -189
O=C(O)C1CCCCC1=C(O)O: O=C(O)C1CCCCC1C(=O)O | -106 | -106
OCC1CCCCC1=C(O)O: O=C(O)C1CCCCC1CO | -99 | -100